Calculated conformers of C#CCC(=O)/C(=C\C=C)c1ccccc1 (isolated molecules, atoms numbered as in the SMILES, hydrogens last, machine-learned potential, ±0.4 kJ/mol)

conformer: shape | energy above the lowest (kJ/mol)
- 1: C2-C3-C4-O5 -127°; C3-C4-C6-C7 -137°; C6-C7-C8-C9 -180°; C4-C6-C10-C11 -134° | 0.00
- 2: C2-C3-C4-O5 0°; C3-C4-C6-C7 136°; C6-C7-C8-C9 180°; C4-C6-C10-C11 -48° | 3.82
- 3: C2-C3-C4-O5 -64°; C3-C4-C6-C7 141°; C6-C7-C8-C9 179°; C4-C6-C10-C11 139° | 4.25
- 4: C2-C3-C4-O5 -133°; C3-C4-C6-C7 84°; C6-C7-C8-C9 -178°; C4-C6-C10-C11 -34° | 7.37